Geometry and vibrations, computed (gas phase, Å, at the energy minimum):

CP(C)c1cc(O)n[nH]1, C5H9N2OP:

Frequencies (harmonic, cm-1): 32, 95, 136, 198, 208, 243, 248, 318, 371, 396, 402, 474, 504, 681, 691, 705, 729, 732, 791, 833, 893, 920, 974, 1005, 1015, 1129, 1180, 1220, 1299, 1319, 1334, 1407, 1465, 1467, 1475, 1480, 1493, 1556, 1587, 3033, 3035, 3122, 3123, 3135, 3135, 3272, 3677, 3818
Zero-point energy: 373 kJ/mol
Entropy at 298.15 K (vibrations below 60 cm^-1 counted as 60): 407.8 J/(mol K)
Rotational constants (GHz): 3.092, 0.780, 0.743

18
CP(C)c1cc(O)n[nH]1
H -1.8819 -0.0770 -1.4285
C -2.1852 0.6718 -0.6970
H -0.3049 2.7404 -1.9024
H 0.3417 1.0947 -2.0701
O 1.8446 -3.0948 0.7978
C 0.5879 -1.1615 -0.0273
P -0.7422 1.4716 0.1076
N 1.2915 -1.2651 2.1317
H 1.1986 2.2997 -1.0893
H 0.4968 0.5463 2.6323
H 2.2265 -3.3431 1.6449
H -2.8059 0.1982 0.0611
H 0.4262 -1.4423 -1.0520
N 0.6221 -0.1192 1.8921
C 0.2175 1.9347 -1.3872
H -2.7779 1.4387 -1.1953
C 1.2654 -1.8889 0.9640
C 0.1792 -0.0043 0.6178

CP(C)c1cc([N+](=O)[O-])n[nH]1, C5H8N3O2P:

Frequencies (harmonic, cm-1): 25, 57, 88, 108, 188, 206, 207, 222, 261, 336, 341, 372, 514, 560, 609, 646, 694, 706, 731, 774, 834, 838, 841, 895, 921, 975, 1000, 1011, 1102, 1229, 1252, 1322, 1336, 1354, 1416, 1452, 1465, 1467, 1475, 1480, 1487, 1554, 1607, 3034, 3037, 3124, 3125, 3136, 3136, 3288, 3646
Zero-point energy: 368 kJ/mol
Entropy at 298.15 K (vibrations below 60 cm^-1 counted as 60): 444.0 J/(mol K)
Rotational constants (GHz): 2.307, 0.491, 0.452

19
CP(C)c1cc([N+](=O)[O-])n[nH]1
C 0.7357 -0.7559 -0.1309
C -2.5353 0.1112 -0.2798
N 2.1977 0.3981 -1.4500
H -2.3001 -0.8648 0.1434
H -3.5085 0.4341 0.0888
P -1.2899 1.3804 0.1709
N 1.1371 1.1377 -1.1356
H -0.3779 1.6808 2.3988
O 2.5700 -2.8642 -0.3232
H -2.5919 0.0277 -1.3634
C 1.9442 -0.7476 -0.8360
H 0.3186 -1.5650 0.4386
C 0.2196 0.5102 -0.3477
C -1.1952 1.0962 1.9808
H -2.1255 1.4384 2.4336
O 3.8905 -1.6938 -1.5944
H 1.0757 2.0783 -1.4863
H -1.0460 0.0448 2.2246
N 2.8812 -1.8467 -0.9324